**Bonds broken and formed (calculated, gas phase, 298.15 K, bond dissociation enthalpies in kcal/mol, ±0.6 kcal/mol)**

C1=C(C2CC2)CC1c1ccncc1 + Cl → ClC1(c2ccncc2)C=C(C2CC2)C1 + [H][H]; broken C-H in C1=C(C2CC2)CC1c1ccncc1 80.6, Cl-H in Cl 103.0; formed C-Cl in ClC1(c2ccncc2)C=C(C2CC2)C1 65.0, H-H in [H][H] 104.1; ΔH 183.6 - 169.1 = 14.5 kcal/mol

CS(=O)(=O)c1ccc(C(N)=O)o1 + ClCl → NC(=O)c1ccc(S(=O)(=O)CCl)o1 + Cl; broken C-H in CS(=O)(=O)c1ccc(C(N)=O)o1 104.1, Cl-Cl in ClCl 57.8; formed C-Cl in NC(=O)c1ccc(S(=O)(=O)CCl)o1 81.4, H-Cl in Cl 103.0; ΔH 161.9 - 184.4 = -22.5 kcal/mol

O=[N+]([O-])OCCCl + C → COCCCl + O=[NH+][O-]; broken O-N in O=[N+]([O-])OCCCl 40.1, C-H in C 104.7; formed O-C in COCCCl 83.8, N-H in O=[NH+][O-] 70.4; ΔH 144.8 - 154.2 = -9.4 kcal/mol

CC(=O)Oc1ncccc1[N+](=O)[O-] + CCl → COc1ncccc1[N+](=O)[O-] + CC(=O)Cl; broken O-C in CC(=O)Oc1ncccc1[N+](=O)[O-] 84.1, C-Cl in CCl 83.6; formed O-C in COc1ncccc1[N+](=O)[O-] 76.0, C-Cl in CC(=O)Cl 84.2; ΔH 167.7 - 160.2 = 7.5 kcal/mol